Conformers (computed, gas phase, atoms numbered as in the SMILES, hydrogens last, ±0.1 kcal/mol)

C#Cc1ccc(C#N)cc1C(=O)Nc1cnc2ncccc2n1:

{"conformer": "1", "shape": "C9-C10-C11-O12 -20°; C10-C11-N13-C14 179°; C11-N13-C14-C15 2°", "energy_above_the_lowest_kcal_per_mol": 0.00}
{"conformer": "2", "shape": "C9-C10-C11-O12 129°; C10-C11-N13-C14 178°; C11-N13-C14-C15 -9°", "energy_above_the_lowest_kcal_per_mol": 2.39}

C#Cc1ccc(C(=O)O)c(/C=N\OCSc2ccccc2)c1:

{"conformer": "1", "shape": "C5-C6-C7-O8 163°; C6-C7-O9-H26 179°; C6-C10-C11-N12 -113°; C11-N12-O13-C14 122°; N12-O13-C14-S15 -78°", "energy_above_the_lowest_kcal_per_mol": 0.00}
{"conformer": "2", "shape": "C5-C6-C7-O8 143°; C6-C7-O9-H26 -176°; C6-C10-C11-N12 -55°; C11-N12-O13-C14 -174°; N12-O13-C14-S15 -171°", "energy_above_the_lowest_kcal_per_mol": 0.24}
{"conformer": "3", "shape": "C5-C6-C7-O8 -170°; C6-C7-O9-H26 -179°; C6-C10-C11-N12 -138°; C11-N12-O13-C14 -177°; N12-O13-C14-S15 74°", "energy_above_the_lowest_kcal_per_mol": 0.45}
{"conformer": "4", "shape": "C5-C6-C7-O8 30°; C6-C7-O9-H26 -176°; C6-C10-C11-N12 55°; C11-N12-O13-C14 176°; N12-O13-C14-S15 126°", "energy_above_the_lowest_kcal_per_mol": 0.61}
{"conformer": "5", "shape": "C5-C6-C7-O8 12°; C6-C7-O9-H26 -179°; C6-C10-C11-N12 120°; C11-N12-O13-C14 -161°; N12-O13-C14-S15 73°", "energy_above_the_lowest_kcal_per_mol": 0.86}

C#Cc1ccc(C(=O)O)c(P(C)C)c1C:

{"conformer": "1", "shape": "C5-C6-C7-O8 127°; C6-C7-O9-H19 175°; C6-C10-P11-C12 -20°", "energy_above_the_lowest_kcal_per_mol": 0.00}
{"conformer": "2", "shape": "C5-C6-C7-O8 134°; C6-C7-O9-H19 174°; C6-C10-P11-C12 -119°", "energy_above_the_lowest_kcal_per_mol": 0.55}
{"conformer": "3", "shape": "C5-C6-C7-O8 -136°; C6-C7-O9-H19 -177°; C6-C10-P11-C12 145°", "energy_above_the_lowest_kcal_per_mol": 0.99}
{"conformer": "4", "shape": "C5-C6-C7-O8 -57°; C6-C7-O9-H19 -176°; C6-C10-P11-C12 88°", "energy_above_the_lowest_kcal_per_mol": 1.21}

C#Cc1ccc(C(=O)O)nc1OCc1cc[nH]c1Cc1cocn1:

{"conformer": "1", "shape": "C5-C6-C7-O8 0°; C6-C7-O9-H28 0°; N10-C11-O12-C13 -3°; C11-O12-C13-C14 -179°; O12-C13-C14-C15 -115°; hydrogen bond O9-H···N10 1.99 Å", "energy_above_the_lowest_kcal_per_mol": 0.00}
{"conformer": "2", "shape": "C5-C6-C7-O8 6°; C6-C7-O9-H28 179°; N10-C11-O12-C13 12°; C11-O12-C13-C14 83°; O12-C13-C14-C15 72°; hydrogen bond N17-H···N24 2.28 Å", "energy_above_the_lowest_kcal_per_mol": 1.62}
{"conformer": "3", "shape": "C5-C6-C7-O8 0°; C6-C7-O9-H28 -180°; N10-C11-O12-C13 -2°; C11-O12-C13-C14 -180°; O12-C13-C14-C15 -115°", "energy_above_the_lowest_kcal_per_mol": 2.59}
{"conformer": "4", "shape": "C5-C6-C7-O8 0°; C6-C7-O9-H28 180°; N10-C11-O12-C13 -1°; C11-O12-C13-C14 177°; O12-C13-C14-C15 98°; hydrogen bond N17-H···N24 2.27 Å", "energy_above_the_lowest_kcal_per_mol": 3.43}

C#Cc1ccc(C(=O)O[C@@]2(C#CSC)CCCS2)c2[nH]nnc12:

{"conformer": "1", "shape": "C5-C6-C7-O8 -178°; C6-C7-O9-C10 -178°; C7-O9-C10-C11 63°", "energy_above_the_lowest_kcal_per_mol": 0.00}
{"conformer": "2", "shape": "C5-C6-C7-O8 -3°; C6-C7-O9-C10 174°; C7-O9-C10-C11 -56°", "energy_above_the_lowest_kcal_per_mol": 0.14}
{"conformer": "3", "shape": "C5-C6-C7-O8 -2°; C6-C7-O9-C10 176°; C7-O9-C10-C11 -57°", "energy_above_the_lowest_kcal_per_mol": 0.15}
{"conformer": "4", "shape": "C5-C6-C7-O8 178°; C6-C7-O9-C10 175°; C7-O9-C10-C11 -57°", "energy_above_the_lowest_kcal_per_mol": 0.71}
{"conformer": "5", "shape": "C5-C6-C7-O8 178°; C6-C7-O9-C10 176°; C7-O9-C10-C11 -57°", "energy_above_the_lowest_kcal_per_mol": 0.72}

C#Cc1ccc(C(=O)c2sccc2C[C@@H](O)N(C)C)cc1C(C)=O:

{"conformer": "1", "shape": "C5-C6-C7-O8 -35°; C6-C7-C9-S10 148°; C12-C13-C14-C15 -67°; C13-C14-C15-O16 75°; C14-C15-O16-H33 -161°", "energy_above_the_lowest_kcal_per_mol": 0.00}
{"conformer": "2", "shape": "C5-C6-C7-O8 -33°; C6-C7-C9-S10 148°; C12-C13-C14-C15 95°; C13-C14-C15-O16 66°; C14-C15-O16-H33 176°", "energy_above_the_lowest_kcal_per_mol": 1.85}
{"conformer": "3", "shape": "C5-C6-C7-O8 38°; C6-C7-C9-S10 16°; C12-C13-C14-C15 103°; C13-C14-C15-O16 -180°; C14-C15-O16-H33 174°", "energy_above_the_lowest_kcal_per_mol": 2.39}
{"conformer": "4", "shape": "C5-C6-C7-O8 -177°; C6-C7-C9-S10 67°; C12-C13-C14-C15 -179°; C13-C14-C15-O16 -79°; C14-C15-O16-H33 69°; hydrogen bond O16-H···O8 1.88 Å", "energy_above_the_lowest_kcal_per_mol": 2.99}
{"conformer": "5", "shape": "C5-C6-C7-O8 36°; C6-C7-C9-S10 16°; C12-C13-C14-C15 107°; C13-C14-C15-O16 131°; C14-C15-O16-H33 -66°; hydrogen bond O16-H···O8 2.03 Å", "energy_above_the_lowest_kcal_per_mol": 3.59}